Enthalpies of isomers (calculated, gas phase, 298.15 K)

C8H12FNS (±0.9 kJ/mol)

isomer: relative enthalpy (kJ/mol)
CC(C)(C)[C@@]1(C#N)CS[C@H]1F: 4.3
CC(C)(C)[C@@]1(C#N)CS[C@@H]1F: 0.0

C11H14O (±0.9 kJ/mol)

C=CC(C=C)OC/C=C\C#CC: 0.0
C=CC(C=C)OC/C=C/C#CC: 3.1

C9H15BO4 (±3 kJ/mol)

C=C[C@@H](C[C@H](C=C)C(=O)OC)B(O)O: 42.3
C=C[C@@H](OC(=O)CB(O)O)C1CCC1: 29.7
C=C[C@@H](CC(=O)O)C[C@@H](C=C)B(O)O: 0.0
C=C[C@@H](OC(=O)CC1CCC1)B(O)O: 62.4
C=C[C@@H](C[C@H](C=C)B(O)O)OC(C)=O: 21.9